Isomers of C12H12N2O (calculated, gas phase, 298.15 K, ±0.7 kcal/mol)

isomer: enthalpy above the lowest of these (kcal/mol)
CC(=O)Nc1ccc2ccc(C)nc2c1: 0.0
CC(=O)c1ccc(-c2ccc(N)cc2)[nH]1: 10.7
COc1nccc(Cc2ccccc2)n1: 23.8
CC(=O)c1cc(Cc2ccccc2)n[nH]1: 26.6
Cc1ccc(/C=N/C(=O)CCC#N)cc1: 27.9
CC[C@H]1NC(=O)[C@@H]1c1ccc(C#N)cc1: 28.0
CC[C@](O)(C#N)Cc1ccc(C#N)cc1: 29.5
OCCc1cccnc1-c1ccncc1: 30.1
CN(/C=C/C=O)Cc1ccc(C#N)cc1: 46.3
C=C(C)c1cc(-c2ccc(N)cc2)on1: 53.8
CN(C)CC(=C=O)c1ccc(C#N)cc1: 55.2
c1ccc(Cc2cc([C@H]3CO3)[nH]n2)cc1: 59.0